## Electron affinities of radicals (calculated, isolated molecules, 298.15 K, ±3 kJ/mol)

radical: anion | electron affinity (kJ/mol)
CCC[N]S(=O)(=O)c1cccc(C(C)(C)C)c1: CCC[N-]S(=O)(=O)c1cccc(C(C)(C)C)c1 | 305
CCC[N]S(=O)(=O)c1cccc(C(C)C)c1: CCC[N-]S(=O)(=O)c1cccc(C(C)C)c1 | 305
CCC[N]S(=O)(=O)c1cccc(C(F)(F)F)c1: CCC[N-]S(=O)(=O)c1cccc(C(F)(F)F)c1 | 325
CCC[N]S(=O)(=O)c1cccc(C)c1: CCC[N-]S(=O)(=O)c1cccc(C)c1 | 296
CCC[N]S(=O)(=O)c1cccc(CC)c1: CCC[N-]S(=O)(=O)c1cccc(CC)c1 | 296
CCC[N]S(=O)(=O)c1cccc(CN)c1: CCC[N-]S(=O)(=O)c1cccc(CN)c1 | 311
CCCNS(=O)(=O)c1cccc(C[NH])c1: CCCNS(=O)(=O)c1cccc(C[NH-])c1 | 141